Distorted molecules, computed positions (Å), displacements from the relaxed shape (Å), forces (kJ/mol/Å, ±0.9) and work on the way back, half of force times distance (kJ/mol). Atoms in the order of the SMILES, hydrogens last

[SiH3]c1ccc(-c2ccco2)o1:

19
positions, displacements, forces, work
Si -1.220 0.810 -3.311 0.134 -0.054 0.031 -326.0 131.2 -60.4 26.3
C -1.273 0.635 -1.506 0.000 0.000 0.000 38.5 -20.6 49.7 0.0
C -2.167 0.864 -0.501 0.000 0.000 0.000 -8.6 4.5 -8.5 0.0
C -1.537 0.495 0.723 0.000 0.000 0.000 1.6 0.6 -5.6 0.0
C -0.291 0.063 0.382 0.000 0.000 0.000 3.6 -1.0 0.0 0.0
C 0.818 -0.431 1.152 0.000 0.000 0.000 0.8 -0.8 0.8 0.0
C 2.060 -0.868 0.809 0.000 0.000 0.000 1.5 -0.7 0.3 0.0
C 2.701 -1.230 2.036 0.000 0.000 0.000 2.6 -0.3 -2.6 0.0
C 1.801 -0.986 3.019 0.000 0.000 0.000 -2.2 2.5 0.3 0.0
O 0.642 -0.496 2.499 0.000 0.000 0.000 0.4 -1.2 1.4 0.0
O -0.110 0.137 -0.960 0.000 0.000 0.000 14.1 -9.0 38.9 0.0
H -2.689 1.412 -3.640 0.000 0.000 0.000 159.1 -64.7 32.2 0.0
H -0.310 1.801 -3.794 0.000 0.000 0.000 78.6 36.6 -16.7 0.0
H -1.168 -0.422 -4.036 0.000 0.000 0.000 35.4 -75.3 -28.8 0.0
H -3.163 1.255 -0.628 0.000 0.000 0.000 2.4 -1.2 -0.6 0.0
H -1.938 0.542 1.720 0.000 0.000 0.000 -0.1 0.1 -1.7 0.0
H 2.457 -0.921 -0.188 0.000 0.000 0.000 -0.1 -0.1 1.1 0.0
H 3.696 -1.617 2.165 0.000 0.000 0.000 -1.5 0.0 0.1 0.0
H 1.825 -1.095 4.086 0.000 0.000 0.000 -0.3 -0.7 0.2 0.0

Sum of the work: 26.3 kJ/mol. Energy above the relaxed shape: 28.7 kJ/mol

C=C[C@H](O/C=C\CC#N)c1cccs1:

25
positions, displacements, forces, work
C -0.006 2.160 2.589 0.000 0.000 0.000 -0.9 -0.3 0.4 0.0
C 0.742 2.056 1.494 0.000 0.000 0.000 -0.3 -0.7 1.0 0.0
C 1.011 0.777 0.757 0.000 0.000 0.000 -0.4 5.8 -6.2 0.0
O 0.868 1.095 -0.638 0.000 0.000 0.000 -0.3 1.5 4.9 0.0
C 1.303 0.108 -1.470 0.000 0.000 0.000 0.8 -1.8 -1.5 0.0
C 0.715 -0.136 -2.639 0.000 0.000 0.000 0.3 0.7 1.7 0.0
C -0.513 0.595 -3.097 0.000 0.000 0.000 -0.9 4.3 1.0 0.0
C -1.571 -0.332 -3.507 0.000 0.000 0.000 -1.2 -1.9 0.0 0.0
N -2.394 -1.076 -3.834 0.000 0.000 0.000 1.1 1.4 0.6 0.0
C 0.138 -0.378 1.128 0.000 0.000 0.000 -33.2 -16.9 -1.3 0.0
C 0.494 -1.515 1.796 0.000 0.000 0.000 -41.3 -18.3 -1.3 0.0
C -0.590 -2.423 1.954 0.000 0.000 0.000 -175.7 9.5 -56.4 0.0
C -1.817 -1.994 1.385 -0.078 -0.039 -0.004 632.6 257.7 58.0 29.8
S -1.521 -0.414 0.676 0.000 0.000 0.000 -46.5 -57.1 14.3 0.0
H -0.506 1.301 3.016 0.000 0.000 0.000 0.1 0.9 -0.1 0.0
H -0.132 3.112 3.082 0.000 0.000 0.000 0.4 -0.6 -0.1 0.0
H 1.236 2.924 1.076 0.000 0.000 0.000 0.5 -0.4 -0.3 0.0
H 2.052 0.477 0.933 0.000 0.000 0.000 -2.1 -1.3 0.2 0.0
H 2.173 -0.445 -1.134 0.000 0.000 0.000 0.5 -0.3 -0.7 0.0
H 1.142 -0.890 -3.282 0.000 0.000 0.000 0.4 -0.9 -1.2 0.0
H -0.890 1.225 -2.292 0.000 0.000 0.000 0.3 -2.3 -2.4 0.0
H -0.292 1.245 -3.946 0.000 0.000 0.000 -0.3 -1.3 0.9 0.0
H 1.496 -1.695 2.155 0.000 0.000 0.000 -1.5 -4.2 1.9 0.0
H -0.515 -3.379 2.450 0.000 0.000 0.000 9.7 -1.4 3.7 0.0
H -2.702 -2.436 1.341 0.000 0.000 0.000 -342.3 -171.8 -17.1 0.0

Sum of the work: 29.8 kJ/mol. Energy above the relaxed shape: 28.4 kJ/mol